Conformers, calculated (isolated molecules, atoms numbered as in the SMILES, hydrogens last, ±0.004 eV):

N#Cc1ccc(C(CO)CO)cc1

conformer	shape	relative energy (eV)
1	C5-C6-C7-C8 154°; C6-C7-C8-O9 68°; C7-C8-O9-H19 41°; C6-C7-C10-O11 -64°; C7-C10-O11-H22 65°; hydrogen bond O9-H···O11 1.99 Å	0.000
2	C5-C6-C7-C8 -124°; C6-C7-C8-O9 163°; C7-C8-O9-H19 51°; C6-C7-C10-O11 -179°; C7-C10-O11-H22 -177°; hydrogen bond O9-H···O11 1.99 Å	0.011
3	C5-C6-C7-C8 101°; C6-C7-C8-O9 173°; C7-C8-O9-H19 172°; C6-C7-C10-O11 -80°; C7-C10-O11-H22 -76°	0.018
4	C5-C6-C7-C8 46°; C6-C7-C8-O9 -77°; C7-C8-O9-H19 -178°; C6-C7-C10-O11 57°; C7-C10-O11-H22 56°; hydrogen bond O11-H···O9 2.01 Å	0.048
5	C5-C6-C7-C8 119°; C6-C7-C8-O9 -61°; C7-C8-O9-H19 63°; C6-C7-C10-O11 61°; C7-C10-O11-H22 -62°	0.054

COc1ccc(-c2ccc(CCO)s2)cc1

conformer	shape	relative energy (eV)
1	C1-O2-C3-C4 0°; C5-C6-C7-C8 30°; C9-C10-C11-C12 100°; C10-C11-C12-O13 -61°; C11-C12-O13-H28 54°	0.000
2	C1-O2-C3-C4 -1°; C5-C6-C7-C8 -153°; C9-C10-C11-C12 -95°; C10-C11-C12-O13 -66°; C11-C12-O13-H28 62°	0.016
3	C1-O2-C3-C4 -180°; C5-C6-C7-C8 -27°; C9-C10-C11-C12 -106°; C10-C11-C12-O13 180°; C11-C12-O13-H28 -180°	0.065
4	C1-O2-C3-C4 179°; C5-C6-C7-C8 25°; C9-C10-C11-C12 74°; C10-C11-C12-O13 -69°; C11-C12-O13-H28 171°	0.090